Isomers, calculated (isolated molecules, 298.15 K)

C12H22S (±0.01 eV)

isomer: enthalpy above the lowest of these (eV)
CC(C)[C@@]12CCC[C@H]1CCSCC2: 0.000
CC(C)[C@@]12CCC[C@@H]1CCSCC2: 0.019

C5H7BrOS (±0.008 eV)

CS/C=C/C(=O)CBr: 0.000
CS/C=C\C(=O)CBr: 0.130

C5H10F3NOSi (±0.02 eV)

CN(CC(F)(F)F)C(=O)C[SiH3]: 0.000
CN(C[SiH3])C(=O)CC(F)(F)F: 0.228
CO/C(CC(F)(F)F)=N/C[SiH3]: 0.881

C21H27N (±0.014 eV)

c1ccc2cc(CN[C@@H]3C[C@H]4CCCCC[C@H]4C3)ccc2c1: 0.000
c1ccc2cc(CN[C@H]3C[C@H]4CCCCC[C@H]4C3)ccc2c1: 0.014
c1ccc2cc(CNC3C[C@@H]4CCCCC[C@H]4C3)ccc2c1: 0.030

C7H10O4 (±0.009 eV)

CC(=O)CC(=O)/C=C(\O)CO: 0.000
CC(=O)CC(=O)/C=C(/O)CO: 0.258

C10H10F3NO2 (±0.011 eV)

COc1ccc(C/C(=N\O)C(F)(F)F)cc1: 0.000
COc1ccc(C/C(=N/O)C(F)(F)F)cc1: 0.108

C9H13BrO2 (±0.01 eV)

C=C[C@@H](CC(C)=O)OC/C=C\Br: 0.000
C=C[C@@H](CC(C)=O)OC/C=C/Br: 0.041

C5H8N2O (±0.016 eV)

CCNC(=O)CC#N: 0.000
CNC(=O)CCC#N: 0.039
CCC(=O)NCC#N: 0.166
CC(=O)N(C)CC#N: 0.410
CN(C)C(=O)CC#N: 0.449
CO/C(C)=N/CC#N: 1.099
C/N=C(\CC#N)OC: 1.213
N#CC/C=N/CCO: 1.278
N#CC/N=C/CCO: 1.310
C#CCC(=O)NCN: 1.538
CCCC(=O)C=[N+]=[N-]: 1.657
CCC(=O)CC=[N+]=[N-]: 2.023